## Calculated proton affinities (isolated molecules, 298.15 K, ±2 kJ/mol)

### Cc1cc(S(C)(=O)=O)n[nH]1

ion formed	atom	proton affinity (kJ/mol)
Cc1cc(S(C)(=O)=O)[nH+][nH]1	N	880
Cc1cc(S(C)(=O)=[OH+])n[nH]1	O	845

### N#CC(N)C(=O)OCCc1ccccc1

ion formed	atom	proton affinity (kJ/mol)
N#CC([NH3+])C(=O)OCCc1ccccc1	N	876
N#CC(N)C(=[OH+])OCCc1ccccc1	O	847
[NH+]#CC(N)C(=O)OCCc1ccccc1	N	827

### CC(=O)C(=O)CN

ion formed	atom	proton affinity (kJ/mol)
CC(=O)C(=O)C[NH3+]	N	895
CC(=[OH+])C(=O)CN	O	803

### N#Cc1nnnn1C(=O)c1cc(O)nc2nc(F)ccc12

ion formed	atom	proton affinity (kJ/mol)
N#Cc1nnnn1C(=O)c1cc(O)nc2[nH+]c(F)ccc12	N	882
N#Cc1nnnn1C(=O)c1cc(O)[nH+]c2nc(F)ccc12	N	876
N#Cc1[nH+]nnn1C(=O)c1cc(O)nc2nc(F)ccc12	N	794
N#Cc1n[nH+]nn1C(=O)c1cc(O)nc2nc(F)ccc12	N	792
N#Cc1nn[nH+]n1C(=O)c1cc(O)nc2nc(F)ccc12	N	746
[NH+]#Cc1nnnn1C(=O)c1cc(O)nc2nc(F)ccc12	N	731
N#Cc1nnnn1C(=[OH+])c1cc(O)nc2nc(F)ccc12	O	721
N#Cc1nnnn1C(=O)c1cc([OH2+])nc2nc(F)ccc12	O	688